# Computed tautomeric equilibria (isolated molecules, 298.15 K, from a machine-learned potential, ±0.4 kcal/mol)

tautomer A: tautomer B, ΔH (A to B) (kcal/mol), ΔG (A to B) (kcal/mol)
CC(=C(O)O)S(C)=O: CC(C(=O)O)S(C)=O, -16.4, -15.8